Computed conformers of N#CC1=CCC[C@@H]1CCO (isolated molecules, atoms numbered as in the SMILES, hydrogens last, ±0.004 eV):

| conformer | shape | relative energy (eV) |
| --- | --- | --- |
| 1 | C6-C7-C8-C9 -170°; C7-C8-C9-O10 -54°; C8-C9-O10-H21 106° | 0.000 |
| 2 | C6-C7-C8-C9 64°; C7-C8-C9-O10 58°; C8-C9-O10-H21 66° | 0.007 |
| 3 | C6-C7-C8-C9 74°; C7-C8-C9-O10 -65°; C8-C9-O10-H21 -176° | 0.023 |
| 4 | C6-C7-C8-C9 166°; C7-C8-C9-O10 -62°; C8-C9-O10-H21 172° | 0.024 |
| 5 | C6-C7-C8-C9 -68°; C7-C8-C9-O10 64°; C8-C9-O10-H21 178° | 0.028 |